# Bonds broken and formed, computed (isolated molecules, 298.15 K, bond dissociation enthalpies in kJ/mol, ±2 kJ/mol)

O=CC1CNC(=O)C1 + CCl (chloromethane) → C (methane) + O=CC1(Cl)CNC(=O)C1; broken H-C in O=CC1CNC(=O)C1 366, C-Cl in CCl (chloromethane) 350; formed H-C in C (methane) 438, C-Cl in O=CC1(Cl)CNC(=O)C1 297; ΔH 716 - 735 = -19 kJ/mol

N#Cc1nc(S)cs1 + CCl (chloromethane) → CS (methanethiol) + N#Cc1nc(Cl)cs1; broken S-C in N#Cc1nc(S)cs1 376, C-Cl in CCl (chloromethane) 350; formed S-C in CS (methanethiol) 311, C-Cl in N#Cc1nc(Cl)cs1 403; ΔH 726 - 714 = 12 kJ/mol

O=Cc1ccccc1F + ClCl (chlorine) → O=CCl + Fc1ccccc1Cl; broken C-C in O=Cc1ccccc1F 417, Cl-Cl in ClCl (chlorine) 242; formed C-Cl in O=CCl 347, C-Cl in Fc1ccccc1Cl 404; ΔH 659 - 751 = -92 kJ/mol

CC=C=CC(N)=O + CCl (chloromethane) → CC(N)=O (acetamide) + CC=C=CCl; broken C-C in CC=C=CC(N)=O 328, C-Cl in CCl (chloromethane) 350; formed C-C in CC(N)=O (acetamide) 367, C-Cl in CC=C=CCl 297; ΔH 678 - 664 = 14 kJ/mol